Computed enthalpies of isomers (gas phase, 298.15 K, ±0.01 eV)

C12H14O3

| isomer | ΔH relative to the lowest isomer listed (eV) |
| --- | --- |
| O=C(O)C[C@H]1CC[C@@H]1Oc1ccccc1 | 0.000 |
| O=C(O)C[C@H]1CC[C@H]1Oc1ccccc1 | 0.007 |

C15H26N2O2S

| isomer | ΔH relative to the lowest isomer listed (eV) |
| --- | --- |
| C=C[C@]1(CN)[C@H](SC)O[C@](C=O)(CC)C[C@H]2CCN[C@@H]21 | 0.000 |
| C=C[C@]1(CN)[C@H](SC)O[C@](C=O)(CC)C[C@@H]2CCN[C@H]21 | 0.021 |
| C=C[C@]1(CN)[C@H](SC)O[C@](C=O)(CC)C[C@@H]2CCN[C@@H]21 | 0.042 |
| C=C[C@]1(CN)[C@H](SC)O[C@](C=O)(CC)C[C@H]2CCN[C@H]21 | 0.097 |

C6H14BNO3

| isomer | ΔH relative to the lowest isomer listed (eV) |
| --- | --- |
| C[C@H]1CN[C@H](B(O)O)C[C@H]1O | 0.000 |
| C[C@H]1CN[C@@H](B(O)O)C[C@@H]1O | 0.165 |
| C[C@H]1CN[C@@H](B(O)O)C[C@H]1O | 0.038 |
| C[C@H]1CN[C@H](B(O)O)C[C@@H]1O | 0.190 |

C3H7FN2

| isomer | ΔH relative to the lowest isomer listed (eV) |
| --- | --- |
| C/N=N\CCF | 0.383 |
| C/N=N/CCF | 0.000 |